Interaction energies of N#C/C=C/Cl and tetrahydrofuran, C1CCOC1, C···O (calculated, gas phase, molecules kept rigid in the shapes that they have in contact, zero with the same shapes far apart, ±0.1 kcal/mol):

{"distance_angstrom": 2.72, "energy_kcal_per_mol": -3.3}
{"distance_angstrom": 2.92, "energy_kcal_per_mol": -6.5}
{"distance_angstrom": 3.12, "energy_kcal_per_mol": -7.2}
{"distance_angstrom": 3.32, "energy_kcal_per_mol": -6.8}
{"distance_angstrom": 3.52, "energy_kcal_per_mol": -6.0}
{"distance_angstrom": 3.82, "energy_kcal_per_mol": -4.7}
{"distance_angstrom": 4.12, "energy_kcal_per_mol": -3.5}
{"distance_angstrom": 4.62, "energy_kcal_per_mol": -2.2}
{"distance_angstrom": 5.12, "energy_kcal_per_mol": -1.4}
{"distance_angstrom": 6.12, "energy_kcal_per_mol": -0.6}
{"distance_angstrom": 7.12, "energy_kcal_per_mol": -0.3}
{"distance_angstrom": 9.12, "energy_kcal_per_mol": -0.1}